Conformers, computed (gas phase, atoms numbered as in the SMILES, hydrogens last, ±0.4 kJ/mol)

**Cc1cccc(C#C[C@H]2COCc3snnc3CC2(CN)CN)c1**

conformer	shape	ΔE (kJ/mol)
1	C18-C19-C20-N21 -45°; C19-C20-N21-H40 -60°; C18-C19-C22-N23 54°; C19-C22-N23-H44 -79°; hydrogen bond N21-H···N23 2.26 Å	0.0
2	C18-C19-C20-N21 50°; C19-C20-N21-H40 157°; C18-C19-C22-N23 56°; C19-C22-N23-H44 -79°	0.1
3	C18-C19-C20-N21 -158°; C19-C20-N21-H40 175°; C18-C19-C22-N23 65°; C19-C22-N23-H44 59°	4.2
4	C18-C19-C20-N21 -65°; C19-C20-N21-H40 -160°; C18-C19-C22-N23 -172°; C19-C22-N23-H44 65°; hydrogen bond N21-H···N16 2.30 Å	4.3
5	C18-C19-C20-N21 -68°; C19-C20-N21-H40 87°; C18-C19-C22-N23 -57°; C19-C22-N23-H44 -164°	4.7

**Cc1cccc(C#Cc2cc(S(=O)(=O)[C@H]3C[C@H]3C(=O)O)no2)c1C**

conformer	shape	ΔE (kJ/mol)
1	C10-C11-S12-O13 0°; C11-S12-C15-C16 -151°; C16-C17-C18-O19 149°; C17-C18-O20-H36 179°	0.0
2	C10-C11-S12-O13 34°; C11-S12-C15-C16 -151°; C16-C17-C18-O19 -36°; C17-C18-O20-H36 179°	0.3
3	C10-C11-S12-O13 -125°; C11-S12-C15-C16 -150°; C16-C17-C18-O19 150°; C17-C18-O20-H36 180°	0.4
4	C10-C11-S12-O13 -100°; C11-S12-C15-C16 -151°; C16-C17-C18-O19 -35°; C17-C18-O20-H36 178°	1.0
5	C10-C11-S12-O13 94°; C11-S12-C15-C16 76°; C16-C17-C18-O19 -31°; C17-C18-O20-H36 -180°	4.4

**Cc1cccc(C#Cc2cc(S(=O)(=O)[C@H]3C[C@@H]3C(=O)O)no2)c1C**

conformer	shape	ΔE (kJ/mol)
1	C10-C11-S12-O13 -59°; C11-S12-C15-C16 -146°; C16-C17-C18-O19 -33°; C17-C18-O20-H36 179°	0.0
2	C10-C11-S12-O13 64°; C11-S12-C15-C16 -145°; C16-C17-C18-O19 -33°; C17-C18-O20-H36 179°	0.1
3	C10-C11-S12-O13 -90°; C11-S12-C15-C16 -145°; C16-C17-C18-O19 -31°; C17-C18-O20-H36 179°	1.8
4	C10-C11-S12-O13 -1°; C11-S12-C15-C16 -144°; C16-C17-C18-O19 -30°; C17-C18-O20-H36 180°	2.6
5	C10-C11-S12-O13 -59°; C11-S12-C15-C16 83°; C16-C17-C18-O19 -34°; C17-C18-O20-H36 -180°	2.8

**Cc1cccc(C#N)c1[P@](C)[C@H](Nc1cccnn1)OCN(C)C**

conformer	shape	ΔE (kJ/mol)
1	C6-C9-P10-C11 -156°; C9-P10-C12-N13 -74°; P10-C12-N13-C14 124°; C12-N13-C14-C15 -160°; P10-C12-O20-C21 -159°	0.0
2	C6-C9-P10-C11 47°; C9-P10-C12-N13 -58°; P10-C12-N13-C14 -44°; C12-N13-C14-C15 -38°; P10-C12-O20-C21 -169°	11.8
3	C6-C9-P10-C11 -153°; C9-P10-C12-N13 -63°; P10-C12-N13-C14 152°; C12-N13-C14-C15 -40°; P10-C12-O20-C21 50°; hydrogen bond N13-H···N22 2.17 Å	22.0
4	C6-C9-P10-C11 -178°; C9-P10-C12-N13 174°; P10-C12-N13-C14 163°; C12-N13-C14-C15 -52°; P10-C12-O20-C21 -122°	22.1
5	C6-C9-P10-C11 -154°; C9-P10-C12-N13 -71°; P10-C12-N13-C14 173°; C12-N13-C14-C15 -13°; P10-C12-O20-C21 62°	30.4

**Cc1cccc(/C(=C/c2ccccn2)C(F)F)c1**

conformer	shape	ΔE (kJ/mol)
1	C5-C6-C7-C8 -41°; C7-C8-C9-C10 -178°; C6-C7-C15-F16 -36°	0.0
2	C5-C6-C7-C8 -139°; C7-C8-C9-C10 178°; C6-C7-C15-F16 -80°	0.4
3	C5-C6-C7-C8 137°; C7-C8-C9-C10 -176°; C6-C7-C15-F16 -36°	0.4
4	C5-C6-C7-C8 37°; C7-C8-C9-C10 -42°; C6-C7-C15-F16 -83°	2.8
5	C5-C6-C7-C8 -143°; C7-C8-C9-C10 -42°; C6-C7-C15-F16 -83°	3.0